Computed geometry of CN(/C=C\CC(=O)O)C[S@](C)=O, C7H13NO3S (isolated molecules, Å, at the energy minimum):

Rotational constants (GHz): 1.075, 0.634, 0.458

25
C7H13NO3S
C -0.2898 -0.7335 -0.7943
H 2.7195 -0.0727 0.2788
O -0.7250 2.0623 2.8885
H 1.9301 0.7876 2.2888
C 1.2569 0.1491 1.7358
H -2.3106 -0.0380 -2.5323
H -1.3624 2.7496 2.6575
H 1.3331 -2.3508 -2.0251
H 0.0713 -0.2641 3.4499
H 2.2438 -0.8401 -2.1079
C -2.0864 0.8580 -1.9556
C -1.0468 0.9795 2.1599
N 1.0312 -1.1171 -0.3719
S -0.3259 0.9087 -1.6099
H -2.6293 0.8783 -1.0123
O -1.9962 0.9609 1.4148
H -2.3145 1.7434 -2.5432
H -0.5061 -1.0628 1.9841
H -0.6479 -1.4443 -1.5397
C 1.8928 -1.6266 -1.4379
C -0.0715 -0.1476 2.3757
H 2.7408 -2.1369 -0.9867
H -0.9971 -0.6749 0.0281
C 1.6996 -0.3148 0.5581
O 0.3904 0.7470 -2.9033